## Bonds broken and formed (calculated, isolated molecules, 298.15 K, bond dissociation enthalpies in kcal/mol, ±0.5 kcal/mol)

CC(Cl)CN(C)C + S -> CC(S)Cl + CN(C)C; broken C-C in CC(Cl)CN(C)C 79.3, S-H in S 90.9; formed C-S in CC(S)Cl 70.6, C-H in CN(C)C 92.4; ΔH 170.2 - 163.0 = 7.2 kcal/mol